Bond strengths, computed (isolated molecules, 298.15 K, some bonds left out, ±2 kJ/mol)

**C#CCNC(=O)OCC1CC1**

| bond | radicals formed | bond dissociation enthalpy (kJ/mol) |
| --- | --- | --- |
| C-C | [C]#C + [CH2]NC(=O)OCC1CC1 | 486.2 |
| C-N | C#C[CH2] + [NH]C(=O)OCC1CC1 | 345.4 |
| C-N | C#CC[NH] + O=[C]OCC1CC1 | 422.7 |
| C-O | C#CCN[C]=O + [O]CC1CC1 | 415.6 |
| C-O | C#CCNC([O])=O + [CH2]C1CC1 | 367.6 |
| C-C | C#CCNC(=O)O[CH2] + [CH]1CC1 | 414.6 |
| C-H | [C]#CCNC(=O)OCC1CC1 + [H] (hydrogen atom) | 557.2 |
| C-H | C#C[CH]NC(=O)OCC1CC1 + [H] (hydrogen atom) | 343.0 |
| N-H | C#CC[N]C(=O)OCC1CC1 + [H] (hydrogen atom) | 454.4 |
| C-H | C#CCNC(=O)O[CH]C1CC1 + [H] (hydrogen atom) | 405.0 |
| C-H | C#CCNC(=O)OC[C]1CC1 + [H] (hydrogen atom) | 449.0 |
| C-H | C#CCNC(=O)OCC1[CH]C1 + [H] (hydrogen atom) | 456.2 |

**N#CCC=CCCN**

| bond | radicals formed | bond dissociation enthalpy (kJ/mol) |
| --- | --- | --- |
| C-C | [C]#N + [CH2]C=CCCN | 444.7 |
| C-C | [CH2]C#N + [CH]=CCCN | 395.6 |
| C-C | [CH]=CCC#N + [CH2]CN | 432.2 |
| C-C | [CH2]C=CCC#N + [CH2]N | 288.4 |
| C-N | [CH2]CC=CCC#N + [NH2] (amino radical) | 362.8 |
| C-H | N#C[CH]C=CCCN + [H] (hydrogen atom) | 339.0 |
| C-H | N#CC[C]=CCCN + [H] (hydrogen atom) | 464.0 |
| C-H | N#CCC=[C]CCN + [H] (hydrogen atom) | 455.1 |
| C-H | N#CCC=C[CH]CN + [H] (hydrogen atom) | 367.6 |
| C-H | N#CCC=CC[CH]N + [H] (hydrogen atom) | 385.7 |
| N-H | N#CCC=CCC[NH] + [H] (hydrogen atom) | 420.1 |

**CC(N=O)c1ccco1**

| bond | radicals formed | bond dissociation enthalpy (kJ/mol) |
| --- | --- | --- |
| C-C | [CH3] (methyl radical) + O=N[CH]c1ccco1 | 245.2 |
| C-N | C[CH]c1ccco1 + [N]=O | 100.4 |
| C-C | C[CH]N=O + [c]1ccco1 | 333.9 |
| C-H | C[C](N=O)c1ccco1 + [H] (hydrogen atom) | 274.7 |
| C-H | CC(N=O)c1[c]cco1 + [H] (hydrogen atom) | 502.9 |
| C-H | CC(N=O)c1c[c]co1 + [H] (hydrogen atom) | 502.5 |
| C-H | CC(N=O)c1cc[c]o1 + [H] (hydrogen atom) | 502.0 |

**CC(=C=O)CN**

| bond | radicals formed | bond dissociation enthalpy (kJ/mol) |
| --- | --- | --- |
| C-C | [CH3] (methyl radical) + NC[C]=C=O | 376.2 |
| C-C | C[C]=C=O + [CH2]N | 344.3 |
| C-N | [CH2]C(C)=C=O + [NH2] (amino radical) | 311.7 |
| C-H | [CH2]C(=C=O)CN + [H] (hydrogen atom) | 376.6 |
| C-H | CC(=C=O)[CH]N + [H] (hydrogen atom) | 322.6 |
| N-H | CC(=C=O)C[NH] + [H] (hydrogen atom) | 421.1 |